# Acidities (calculated, isolated molecules, 298.15 K, ±2 kJ/mol)

## CC(=O)OC(=O)CC(C)(C)C

ion formed	atom	deprotonation enthalpy (kJ/mol)
CC(=O)OC(=O)[CH-]C(C)(C)C	C	1470
[CH2-]C(=O)OC(=O)CC(C)(C)C	C	1479

## CC(=O)OC(=O)CC(F)(F)F

ion formed	atom	deprotonation enthalpy (kJ/mol)
CC(=O)OC(=O)[CH-]C(F)(F)F	C	1407
[CH2-]C(=O)OC(=O)CC(F)(F)F	C	1445

## CC(=O)OC(=O)CC1CC1

ion formed	atom	deprotonation enthalpy (kJ/mol)
CC(=O)OC(=O)[CH-]C1CC1	C	1472
[CH2-]C(=O)OC(=O)CC1CC1	C	1484

## CC(=O)OC(=O)CC1CO1

ion formed	atom	deprotonation enthalpy (kJ/mol)
CC(=O)OC(=O)[CH-]C1CO1	C	1442
[CH2-]C(=O)OC(=O)CC1CO1	C	1468

## CC(=O)OC(=O)CCCO

ion formed	atom	deprotonation enthalpy (kJ/mol)
[CH2-]C(=O)OC(=O)CCCO	C	1446
CC(=O)OC(=O)[CH-]CCO	C	1465

## CC(=O)OC(=O)CCN

ion formed	atom	deprotonation enthalpy (kJ/mol)
CC(=O)OC(=O)[CH-]CN	C	1472
[CH2-]C(=O)OC(=O)CCN	C	1480
CC(=O)OC(=O)CC[NH-]	N	1587